Reaction enthalpies from bond strengths (computed, gas phase, 298.15 K, bond dissociation enthalpies in kcal/mol, ±0.6 kcal/mol)

O=CC1CCCCC1Br + ClCl (chlorine) → O=CCl + ClC1CCCCC1Br; broken C-C in O=CC1CCCCC1Br 78.6, Cl-Cl in ClCl (chlorine) 57.8; formed C-Cl in O=CCl 82.9, C-Cl in ClC1CCCCC1Br 81.7; ΔH 136.4 - 164.6 = -28.2 kcal/mol

CS(=O)(=O)c1cc([N+](=O)[O-])ccn1 + C (methane) → Cc1cc([N+](=O)[O-])cc(S(C)(=O)=O)n1 + [H][H] (hydrogen); broken C-H in CS(=O)(=O)c1cc([N+](=O)[O-])ccn1 109.7, C-H in C (methane) 104.7; formed C-C in Cc1cc([N+](=O)[O-])cc(S(C)(=O)=O)n1 103.3, H-H in [H][H] (hydrogen) 104.1; ΔH 214.4 - 207.4 = 7.0 kcal/mol

COC(=O)C1CC(C(F)(F)F)CCC1=O + OO (hydrogen peroxide) → COC(=O)O + O=C1CCC(C(F)(F)F)CC1O; broken C-C in COC(=O)C1CC(C(F)(F)F)CCC1=O 83.1, O-O in OO (hydrogen peroxide) 50.1; formed C-O in COC(=O)O 111.9, C-O in O=C1CCC(C(F)(F)F)CC1O 89.4; ΔH 133.2 - 201.3 = -68.1 kcal/mol